**Computed geometry (gas phase, Å, at the energy minimum)**

29
C12H16S
H -1.733 1.458 -4.043
H 1.430 -1.762 0.112
C 0.214 1.575 -1.120
C 2.450 -0.256 2.968
S 0.192 2.234 -2.817
C -0.980 0.975 -3.425
H -0.443 0.248 -4.031
C 1.351 0.565 3.186
C -0.432 0.192 -1.176
C -1.570 0.318 -2.185
C 0.280 0.548 2.297
C 2.470 -1.092 1.856
C -0.872 -0.292 0.211
H -0.573 1.192 2.471
H 0.303 -0.514 -1.578
C 0.288 -0.285 1.180
H 3.322 -1.734 1.677
H -2.352 0.956 -1.763
H 1.239 1.537 -0.760
H -0.360 2.233 -0.466
H -2.435 -1.654 -0.449
H -0.848 -2.406 -0.280
H 1.325 1.219 4.046
H 3.283 -0.245 3.656
C 1.399 -1.107 0.973
H -2.014 -0.645 -2.435
H -1.612 0.424 0.583
C -1.528 -1.672 0.154
H -1.791 -2.010 1.155

Structure: C[C@@H](c1ccccc1)[C@H]1CCSC1

35
C17H18
C 0.977 -2.201 1.533
C 2.718 0.275 0.864
C 1.280 -4.009 -0.549
H 1.752 -2.297 -1.753
H -3.358 4.839 -0.833
H 0.858 -1.505 2.354
C 0.407 2.055 -0.052
H -0.976 4.602 -0.199
C 0.928 -4.468 0.714
C -3.108 1.459 -1.033
C 0.277 0.553 0.271
H -3.707 0.587 -1.260
C -2.907 3.857 -0.790
H 1.052 2.195 -0.927
C -0.929 0.087 -0.567
C 1.553 -0.251 0.026
H 2.487 0.216 1.928
H -4.712 2.848 -1.357
H -1.452 -0.759 -0.121
C -1.006 2.457 -0.382
H -0.593 -0.230 -1.561
H 1.403 -4.707 -1.365
H 3.617 -0.312 0.683
C -3.672 2.732 -1.087
H 0.775 -5.524 0.887
H 0.002 0.465 1.328
C -1.566 3.726 -0.434
C 1.478 -2.648 -0.766
H 0.837 2.632 0.766
H 0.504 -3.906 2.743
H 1.810 -0.130 -1.032
C 0.776 -3.558 1.756
C 1.332 -1.726 0.268
C -1.772 1.329 -0.678
H 2.934 1.316 0.624

Structure: C[C@@H](c1ccccc1)C1Cc2ccccc2C1

29
C10H14N2O2S
C 2.344 -0.294 0.478
H -1.446 -2.399 -0.235
N 1.724 1.030 0.477
C -1.826 1.104 -0.950
H -4.362 2.827 0.495
N 4.410 -0.640 -1.141
H -0.886 -2.123 1.413
C -3.539 2.135 0.394
C 0.914 -0.141 0.838
C -1.405 0.336 0.134
S 2.821 -1.032 -1.049
H -3.200 2.582 -1.677
H 4.592 0.028 -1.875
C -2.070 0.482 1.354
H 3.088 -0.479 1.242
C -3.127 1.374 1.484
O 2.135 -0.351 -2.104
H 0.243 -2.716 0.189
C -2.886 1.997 -0.824
H -1.320 0.998 -1.901
O 2.748 -2.450 -0.897
H -3.629 1.476 2.436
C -0.240 -0.617 -0.015
H 1.511 1.278 -0.487
H 0.716 -0.188 1.904
H 0.065 -0.599 -1.061
H 4.990 -1.463 -1.195
C -0.604 -2.053 0.362
H -1.762 -0.103 2.210

Structure: C[C@@H](c1ccccc1)[C@@H]1N[C@@H]1S(N)(=O)=O